## Reaction thermochemistry, computed (gas phase, 298.15 K, ±0.04 eV)

reaction,type,reaction enthalpy (eV),ΔG (eV)
CC(CC=O)CSc1cccc(P(C)C)c1 + CO -> COC(O)CC(C)CSc1cccc(P(C)C)c1,addition of methanol to the carbonyl group,-0.448,0.120
CC(CC=O)CSc1cccc(P(C)C)c1 + O[N+](=O)[O-] -> CC(CC=O)CSc1ccc([N+](=O)[O-])c(P(C)C)c1 + O,nitration of the aromatic ring with nitric acid,-1.133,-1.082
CC(CCCO)c1cnnn1CO + ClCl -> CC(Cl)(CCCO)c1cnnn1CO + Cl,chlorination of a saturated carbon,-1.201,-1.189
CC(CCCO)c1cnnn1CO -> CC(CCC=O)c1cnnn1CO + [H][H],loss of hydrogen from the alcohol,0.670,0.296
CC(CCCO)c1nnns1 -> CC(CCC=O)c1nnns1 + [H][H],loss of hydrogen from the alcohol,0.716,0.347
CC(CCCO)c1nnns1 + ClCl -> CC(CCC(O)Cl)c1nnns1 + Cl,chlorination of a saturated carbon,-1.482,-1.444
CC(CCCc1cccnc1)c1coc(O[Si](C)(C)C)n1 + ClCl -> CC(CCCc1cccnc1Cl)c1coc(O[Si](C)(C)C)n1 + Cl,chlorination of the aromatic ring,-1.369,-1.334
CC(CCCc1cccnc1)c1coc(O[Si](C)(C)C)n1 + O[N+](=O)[O-] -> CC(CCCc1cccnc1)c1nc(O[Si](C)(C)C)oc1[N+](=O)[O-] + O,nitration of the aromatic ring with nitric acid,-1.079,-1.003
CC(CCO)(c1nnncc1B(O)O)C(F)F + ClCl -> CC(CCO)(c1nnncc1B(O)O)C(F)(F)Cl + Cl,chlorination of a saturated carbon,-1.330,-1.270
CC(CCO)(c1nnncc1B(O)O)C(F)F + ClCl -> CC(CCO)(c1nnnc(Cl)c1B(O)O)C(F)F + Cl,chlorination of the aromatic ring,-1.535,-1.458